Isomers, computed (gas phase, 298.15 K)

C8H11FN4O (±3 kJ/mol)

isomer,relative enthalpy (kJ/mol)
C[C@@H](/C=N/O)[C@@](C)(F)c1ccnnn1,286.4
O=C(Nc1cnn[nH]1)C1(F)CCCC1,0.0

C8H9NO4 (±2 kJ/mol)

isomer,relative enthalpy (kJ/mol)
CC(=O)Nc1cc(CO)oc1C=O,77.2
C=C[C@@H]1C(=O)NC(=O)[C@H]1C(=O)OC,0.0

C8H16Si (±0.8 kJ/mol)

isomer,relative enthalpy (kJ/mol)
CC(C)/C=C\[C@@H]1C[C@@H]1[SiH3],5.0
CC(C)/C=C/[C@@H]1C[C@@H]1[SiH3],1.9
CC(C)/C=C/[C@@H]1C[C@H]1[SiH3],0.6
CC(C)/C=C\[C@@H]1C[C@H]1[SiH3],0.0